## Calculated reaction enthalpies from bond strengths (gas phase, 298.15 K, bond dissociation enthalpies in kJ/mol, ±2 kJ/mol)

CCC(Br)CC1CC1 + chlorine, ClCl -> chloromethylcyclopropane, ClCC1CC1 + CCC(Cl)Br
Broken: C-C in CCC(Br)CC1CC1 364, Cl-Cl in chlorine, ClCl 242
Formed: C-Cl in chloromethylcyclopropane, ClCC1CC1 344, C-Cl in CCC(Cl)Br 337
ΔH = 606 - 681 = -75 kJ/mol

CCC(Br)OC(F)(F)F + ammonia, N -> NC(F)(F)F + CCC(O)Br
Broken: C-O in CCC(Br)OC(F)(F)F 420, N-H in ammonia, N 449
Formed: C-N in NC(F)(F)F 436, O-H in CCC(O)Br 442
ΔH = 869 - 878 = -9 kJ/mol

CCC(Br)Oc1ccccc1 + bromine, BrBr -> BrCCC(Br)Oc1ccccc1 + hydrogen bromide, Br
Broken: C-H in CCC(Br)Oc1ccccc1 426, Br-Br in bromine, BrBr 192
Formed: C-Br in BrCCC(Br)Oc1ccccc1 298, H-Br in hydrogen bromide, Br 365
ΔH = 618 - 663 = -45 kJ/mol

CCCC(Br)CCO + hydrogen bromide, Br -> CCCC(Br)CCBr + water, O
Broken: C-O in CCCC(Br)CCO 395, Br-H in hydrogen bromide, Br 365
Formed: C-Br in CCCC(Br)CCBr 298, O-H in water, O 496
ΔH = 760 - 794 = -34 kJ/mol

CCCC(C)Br + hydrogen chloride, Cl -> CCC(Cl)C(C)Br + hydrogen, [H][H]
Broken: C-H in CCCC(C)Br 402, Cl-H in hydrogen chloride, Cl 431
Formed: C-Cl in CCC(Cl)C(C)Br 341, H-H in hydrogen, [H][H] 435
ΔH = 833 - 776 = 57 kJ/mol